## Computed electron affinities of radicals (isolated molecules, 298.15 K, from a machine-learned potential, ±0.019 eV)

| radical | anion | electron affinity (eV) |
| --- | --- | --- |
| C=CC[CH]C(=O)S | C=CC[CH-]C(=O)S | 2.193 |
| [CH2]S(=O)(=O)C(C)(N)C#N | [CH2-]S(=O)(=O)C(C)(N)C#N | 2.903 |
| C=CCCC(=O)[S] | C=CCCC(=O)[S-] | 2.959 |